Heats of reaction (calculated, gas phase, 298.15 K, machine-learned potential, ±3 kJ/mol)

reaction,type,heat of reaction (kJ/mol)
CC(C)C1C=COC=C1 + [H][H] = CC(C)C1C=COCC1,hydrogenation of the C=C bond,-102.5
COC(=O)c1ccc(C(C)=O)[nH]1 + ClCl = COC(=O)c1[nH]c(C(C)=O)cc1Cl + Cl,chlorination of the aromatic ring,-105.2